Relaxed molecules, computed positions (Å). Atoms in the order of the SMILES, hydrogens last

CC#CN1C[C@H]1NC(C)=O:

atom x y z
C1 -2.648 3.127 1.917
C2 -2.043 1.906 1.389
C3 -1.556 0.896 0.947
N4 -1.056 -0.257 0.418
C5 -0.181 -1.065 1.301
C6 0.380 -0.289 0.176
N7 0.723 -0.918 -1.052
C8 2.014 -1.248 -1.327
C9 2.255 -1.909 -2.661
O10 2.911 -1.019 -0.536
H11 -2.860 3.022 2.979
H12 -3.583 3.348 1.406
H13 -1.980 3.976 1.788
H14 -0.306 -2.131 1.188
H15 -0.021 -0.687 2.301
H16 0.952 0.598 0.411
H17 -0.021 -1.116 -1.696
H18 2.662 -2.901 -2.484
H19 1.354 -1.993 -3.264
H20 3.001 -1.333 -3.202

Bonds of each atom but hydrogen, with their lengths:
C1: C2 1.461, H11 1.088, H12 1.088, H13 1.088
C2: C1 1.461, C3 1.205
C3: C2 1.205, N4 1.364
N4: C3 1.364, C5 1.483, C6 1.457
C5: N4 1.483, C6 1.477, H14 1.079, H15 1.081
C6: N4 1.457, C5 1.477, N7 1.422, H16 1.081
N7: C6 1.422, C8 1.361, H17 1.004
C8: N7 1.361, C9 1.508, O10 1.218
C9: C8 1.508, H18 1.087, H19 1.087, H20 1.087
O10: C8 1.218

Double bond: C8=O10
Triple bond: C2#C3

CP(C)c1cnn[nH]1:

atom x y z
C1 -1.508 1.354 -0.142
P2 -1.124 -0.388 0.289
C3 -0.987 -1.096 -1.399
C4 0.637 -0.215 0.687
C5 1.737 0.371 0.096
N6 2.830 0.177 0.880
N7 2.475 -0.502 1.936
N8 1.164 -0.737 1.823
H9 -1.481 1.966 0.757
H10 -0.808 1.761 -0.872
H11 -2.515 1.395 -0.554
H12 -0.615 -2.117 -1.335
H13 -1.980 -1.121 -1.846
H14 -0.321 -0.513 -2.035
H15 1.804 0.913 -0.830
H16 0.688 -1.249 2.546

Bonds of each atom but hydrogen, with their lengths:
C1: P2 1.835, H9 1.088, H10 1.090, H11 1.089
P2: C1 1.835, C3 1.836, C4 1.814
C3: P2 1.836, H12 1.089, H13 1.089, H14 1.090
C4: P2 1.814, C5 1.379, N8 1.357
C5: C4 1.379, N6 1.359, H15 1.075
N6: C5 1.359, N7 1.305
N7: N6 1.305, N8 1.337
N8: C4 1.357, N7 1.337, H16 1.006

Aromatic bonds: C4:C5, C4:N8, C5:N6, N6:N7, N7:N8

COc1ccc(CO/C=C\C(F)(F)F)cc1:

atom x y z
C1 3.168 -3.087 -0.448
O2 1.798 -3.313 -0.718
C3 0.919 -2.379 -0.273
C4 1.284 -1.213 0.400
C5 0.299 -0.320 0.810
C6 -1.046 -0.569 0.555
C7 -2.099 0.398 1.016
O8 -1.711 1.759 0.805
C9 -1.621 2.113 -0.489
C10 -0.974 3.208 -0.889
C11 -0.229 4.098 0.043
F12 -1.024 4.717 0.927
F13 0.697 3.440 0.758
F14 0.414 5.054 -0.640
C15 -1.393 -1.733 -0.129
C16 -0.426 -2.636 -0.536
H17 3.355 -3.041 0.626
H18 3.699 -3.932 -0.873
H19 3.517 -2.166 -0.918
H20 2.319 -0.989 0.608
H21 0.585 0.591 1.318
H22 -2.269 0.329 2.088
H23 -3.045 0.204 0.504
H24 -2.120 1.467 -1.202
H25 -0.971 3.479 -1.931
H26 -2.435 -1.938 -0.347
H27 -0.687 -3.540 -1.068

Bonds of each atom but hydrogen, with their lengths:
C1: O2 1.415, H17 1.091, H18 1.085, H19 1.091
O2: C1 1.415, C3 1.358
C3: O2 1.358, C4 1.395, C16 1.394
C4: C3 1.395, C5 1.391, H20 1.079
C5: C4 1.391, C6 1.391, H21 1.082
C6: C5 1.391, C7 1.502, C15 1.394
C7: C6 1.502, O8 1.431, H22 1.088, H23 1.093
O8: C7 1.431, C9 1.345
C9: O8 1.345, C10 1.333, H24 1.084
C10: C9 1.333, C11 1.489, H25 1.077
C11: C10 1.489, F12 1.340, F13 1.342, F14 1.339
F12: C11 1.340
F13: C11 1.342
F14: C11 1.339
C15: C6 1.394, C16 1.384, H26 1.084
C16: C3 1.394, C15 1.384, H27 1.081

Double bond: C9=C10
Aromatic bonds: C3:C4, C3:C16, C4:C5, C5:C6, C6:C15, C15:C16

C9=C10 Z: O8 and C11 on the same side

CC(=O)CCOCc1ccc(Cl)cc1:

atom x y z
C1 -2.174 2.175 2.392
C2 -1.007 2.127 1.449
O3 -1.123 2.325 0.259
C4 0.353 1.799 2.047
C5 0.982 0.649 1.293
O6 0.118 -0.463 1.457
C7 0.554 -1.606 0.752
C8 0.465 -1.465 -0.749
C9 -0.537 -0.694 -1.333
C10 -0.637 -0.594 -2.716
C11 0.268 -1.283 -3.513
Cl12 0.144 -1.167 -5.237
C13 1.275 -2.055 -2.953
C14 1.369 -2.134 -1.568
H15 -2.294 1.191 2.846
H16 -1.973 2.880 3.199
H17 -3.078 2.458 1.862
H18 0.983 2.686 1.951
H19 0.264 1.552 3.104
H20 1.974 0.413 1.692
H21 1.077 0.909 0.237
H22 1.583 -1.855 1.035
H23 -0.090 -2.417 1.089
H24 -1.225 -0.144 -0.707
H25 -1.403 0.014 -3.172
H26 1.974 -2.575 -3.591
H27 2.162 -2.725 -1.125

Bonds of each atom but hydrogen, with their lengths:
C1: C2 1.501, H15 1.090, H16 1.090, H17 1.085
C2: C1 1.501, O3 1.212, C4 1.521
O3: C2 1.212
C4: C2 1.521, C5 1.512, H18 1.092, H19 1.089
C5: C4 1.512, O6 1.418, H20 1.095, H21 1.092
O6: C5 1.418, C7 1.412
C7: O6 1.412, C8 1.510, H22 1.096, H23 1.089
C8: C7 1.510, C9 1.393, C14 1.391
C9: C8 1.393, C10 1.390, H24 1.081
C10: C9 1.390, C11 1.389, H25 1.079
C11: C10 1.389, Cl12 1.732, C13 1.387
Cl12: C11 1.732
C13: C11 1.387, C14 1.390, H26 1.080
C14: C8 1.391, C13 1.390, H27 1.084

Double bond: C2=O3
Aromatic bonds: C8:C9, C8:C14, C9:C10, C10:C11, C11:C13, C13:C14